**Computed bonds broken and formed (isolated molecules, 298.15 K, bond dissociation enthalpies in kJ/mol, machine-learned potential, ±2 kJ/mol)**

C#CCC(C=O)C=Cc1ccc(C)cc1 + hydrogen chloride, Cl → C#CCC(C=O)C=Cc1ccc(Cl)cc1 + methane, C; broken C-C in C#CCC(C=O)C=Cc1ccc(C)cc1 433.8, Cl-H in hydrogen chloride, Cl 431.1; formed C-Cl in C#CCC(C=O)C=Cc1ccc(Cl)cc1 406.3, C-H in methane, C 438.0; ΔH 864.9 - 844.3 = 20.6 kJ/mol

C#CCC(C=O)C=Cc1ccco1 + methane, C → 2-methylfuran, Cc1ccco1 + C#CCC(C=C)C=O; broken C-C in C#CCC(C=O)C=Cc1ccco1 533.0, C-H in methane, C 438.0; formed C-C in 2-methylfuran, Cc1ccco1 472.5, C-H in C#CCC(C=C)C=O 466.2; ΔH 971.0 - 938.7 = 32.3 kJ/mol

C=C(C)C=CC(C=O)C(=C)C + hydrogen bromide, Br → C=C(C)Br + C=CC(C=O)C(=C)C; broken C-C in C=C(C)C=CC(C=O)C(=C)C 477.7, Br-H in hydrogen bromide, Br 364.7; formed C-Br in C=C(C)Br 330.6, C-H in C=CC(C=O)C(=C)C 464.8; ΔH 842.4 - 795.4 = 47.0 kJ/mol

C=C(C)C=CC(C=O)CC(=O)O + hydrogen, [H][H] → C=C(C)C=CCC=O + acetic acid, CC(=O)O; broken C-C in C=C(C)C=CC(C=O)CC(=O)O 261.2, H-H in hydrogen, [H][H] 435.4; formed C-H in C=C(C)C=CCC=O 316.7, C-H in acetic acid, CC(=O)O 412.6; ΔH 696.6 - 729.3 = -32.7 kJ/mol